**Calculated bonds broken and formed (isolated molecules, 298.15 K, bond dissociation enthalpies in kcal/mol, from a machine-learned potential, ±0.5 kcal/mol)**

CC1NCCCC1Cl + bromine, BrBr → hydrogen bromide, Br + CC1NC(Br)CCC1Cl; broken H-C in CC1NCCCC1Cl 93.5, Br-Br in bromine, BrBr 46.0; formed H-Br in hydrogen bromide, Br 87.2, C-Br in CC1NC(Br)CCC1Cl 66.1; ΔH 139.5 - 153.3 = -13.8 kcal/mol